Electron affinities of radicals (calculated, isolated molecules, 298.15 K, ±3 kJ/mol):

| radical | anion | electron affinity (kJ/mol) |
| --- | --- | --- |
| C=CC1=C[N]c2cc(-c3ccccc3)ccc21 | C=Cc1c[n-]c2cc(-c3ccccc3)ccc12 | 247.6 |